# Reaction enthalpies from bond strengths, computed (gas phase, 298.15 K, bond dissociation enthalpies in kcal/mol, machine-learned potential, ±0.5 kcal/mol)

O=Cc1cccc(NCF)c1 + O -> Oc1cccc(NCF)c1 + C=O; broken C-C in O=Cc1cccc(NCF)c1 99.3, O-H in O 118.6; formed C-O in Oc1cccc(NCF)c1 111.6, C-H in C=O 88.1; ΔH 217.9 - 199.7 = 18.2 kcal/mol

CC(CCC(N)=O)[N+](=O)[O-] + ClCl -> Cl + CC(C(Cl)CC(N)=O)[N+](=O)[O-]; broken H-C in CC(CCC(N)=O)[N+](=O)[O-] 100.1, Cl-Cl in ClCl 57.8; formed H-Cl in Cl 103.0, C-Cl in CC(C(Cl)CC(N)=O)[N+](=O)[O-] 81.6; ΔH 157.9 - 184.6 = -26.7 kcal/mol